# Conformers (calculated, gas phase, atoms numbered as in the SMILES, hydrogens last, from a machine-learned potential, ±0.004 eV)

## CN[C@H]1C[C@@H]2O[C@@H](CC[C@@H]3CNC[C@H](NO)C3)CC[C@H]2N1

conformer: shape, ΔE (eV)
1: C1-N2-C3-C4 86°; O6-C7-C8-C9 -53°; C7-C8-C9-C10 176°; C8-C9-C10-C11 -177°; C13-C14-N15-O16 170°; C4 on C5 equatorial; C8 on C7 axial; N21 on C20 equatorial; C9 on C10 axial; N15 on C14 axial, 0.000
2: C1-N2-C3-C4 -64°; O6-C7-C8-C9 -59°; C7-C8-C9-C10 177°; C8-C9-C10-C11 61°; C13-C14-N15-O16 -55°, 0.126
3: C1-N2-C3-C4 72°; O6-C7-C8-C9 -175°; C7-C8-C9-C10 55°; C8-C9-C10-C11 178°; C13-C14-N15-O16 166°, 0.130
4: C1-N2-C3-C4 179°; O6-C7-C8-C9 -169°; C7-C8-C9-C10 175°; C8-C9-C10-C11 -69°; C13-C14-N15-O16 -179°, 0.134
5: C1-N2-C3-C4 65°; O6-C7-C8-C9 55°; C7-C8-C9-C10 -93°; C8-C9-C10-C11 -77°; C13-C14-N15-O16 -178°, 0.173

## CN(COB(O)c1cn[nH]n1)c1nnns1

1: C1-N2-C3-O4 -74°; N2-C3-O4-B5 -128°; C3-O4-B5-O6 -3°; O4-B5-O6-H22 179°; O4-B5-C7-C8 -1°, 0.000
2: C1-N2-C3-O4 -70°; N2-C3-O4-B5 104°; C3-O4-B5-O6 0°; O4-B5-O6-H22 179°; O4-B5-C7-C8 1°, 0.010
3: C1-N2-C3-O4 75°; N2-C3-O4-B5 124°; C3-O4-B5-O6 -168°; O4-B5-O6-H22 4°; O4-B5-C7-C8 -167°, 0.114
4: C1-N2-C3-O4 -51°; N2-C3-O4-B5 -76°; C3-O4-B5-O6 -169°; O4-B5-O6-H22 -176°; O4-B5-C7-C8 -114°, 0.307
5: C1-N2-C3-O4 -75°; N2-C3-O4-B5 -131°; C3-O4-B5-O6 -6°; O4-B5-O6-H22 -3°; O4-B5-C7-C8 -2°, 0.327

## CS(=O)(=O)c1cccc(/C=C/CF)c1

1: C1-S2-C5-C6 -85°; C8-C9-C10-C11 -165°; C10-C11-C12-F13 1°, 0.000
2: C1-S2-C5-C6 89°; C8-C9-C10-C11 -13°; C10-C11-C12-F13 122°, 0.014
3: C1-S2-C5-C6 -89°; C8-C9-C10-C11 -165°; C10-C11-C12-F13 -122°, 0.020
4: C1-S2-C5-C6 91°; C8-C9-C10-C11 6°; C10-C11-C12-F13 -123°, 0.022

## CS(=O)(=O)c1cccc(/C=C\CF)c1

1: C1-S2-C5-C6 -86°; C8-C9-C10-C11 -144°; C10-C11-C12-F13 144°, 0.000
2: C1-S2-C5-C6 89°; C8-C9-C10-C11 38°; C10-C11-C12-F13 -93°, 0.002
3: C1-S2-C5-C6 -88°; C8-C9-C10-C11 39°; C10-C11-C12-F13 -94°, 0.003
4: C1-S2-C5-C6 -92°; C8-C9-C10-C11 147°; C10-C11-C12-F13 -144°, 0.006
5: C1-S2-C5-C6 -90°; C8-C9-C10-C11 38°; C10-C11-C12-F13 141°, 0.015